# Geometry (computed, gas phase, Å, at the energy minimum)

33
C16H11N5O
H 0.572 5.534 1.961
H -1.980 2.743 -0.955
N -1.896 -2.121 -2.578
H -0.898 -7.142 -1.177
O -1.731 0.526 -2.141
C -1.012 0.302 -1.179
H 1.275 0.286 0.368
N -2.197 -3.354 -3.048
C -1.091 2.636 -0.351
C 2.439 2.134 1.918
H -2.230 -1.288 -3.037
H -0.205 -1.146 0.054
C 1.093 4.586 1.952
C 0.724 1.219 0.389
H 3.826 3.055 3.244
C -0.427 1.385 -0.344
H -1.119 4.627 0.402
N -1.604 -5.519 -2.201
H 0.275 -5.864 0.588
H 2.631 5.229 3.275
C -1.146 -2.105 -1.465
C -1.595 -4.163 -2.169
C -0.252 -5.324 -0.188
C 2.241 4.415 2.682
C 0.571 3.526 1.173
C 2.922 3.177 2.665
C 1.251 2.282 1.161
C -0.607 3.674 0.397
C -0.932 -6.060 -1.212
H 2.956 1.183 1.901
N -0.706 -0.976 -0.802
C -0.918 -3.441 -1.149
N -0.230 -4.012 -0.135

Structure: O=C(Nc1[nH]nc2nccnc12)c1ccc2ccccc2c1